Enthalpies of isomers, calculated (isolated molecules, 298.15 K)

C8H15NOS (±0.9 kJ/mol):

isomer: ΔH relative to the lowest isomer listed (kJ/mol)
CN(C)[C@@H]1CCC=C1[S@@](C)=O: 0.0
CN(C)[C@@H]1CCC=C1[S@](C)=O: 0.8

C12H9BrO (±3 kJ/mol):

CC(=O)c1cccc2ccc(Br)cc12: 0.0
Brc1cccc(Oc2ccccc2)c1: 60.2